Conformers (calculated, isolated molecules, atoms numbered as in the SMILES, hydrogens last, from a machine-learned potential, ±0.4 kJ/mol)

C=C[C@@H](N/C=C\[C@@H]1CO1)S(C)(=O)=O

| conformer | shape | relative energy (kJ/mol) |
| --- | --- | --- |
| 1 | C1-C2-C3-N4 7°; C2-C3-N4-C5 -158°; C3-N4-C5-C6 -150°; C5-C6-C7-C8 54°; C2-C3-S10-C11 166°; hydrogen bond N4-H···O9 2.02 Å | 0.00 |
| 2 | C1-C2-C3-N4 10°; C2-C3-N4-C5 -148°; C3-N4-C5-C6 160°; C5-C6-C7-C8 59°; C2-C3-S10-C11 -67°; hydrogen bond N4-H···O9 1.99 Å | 3.52 |
| 3 | C1-C2-C3-N4 130°; C2-C3-N4-C5 -167°; C3-N4-C5-C6 -150°; C5-C6-C7-C8 58°; C2-C3-S10-C11 54°; hydrogen bond N4-H···O9 1.99 Å | 4.13 |
| 4 | C1-C2-C3-N4 0°; C2-C3-N4-C5 -164°; C3-N4-C5-C6 -151°; C5-C6-C7-C8 60°; C2-C3-S10-C11 44°; hydrogen bond N4-H···O9 1.98 Å | 6.71 |
| 5 | C1-C2-C3-N4 144°; C2-C3-N4-C5 -56°; C3-N4-C5-C6 -153°; C5-C6-C7-C8 75°; C2-C3-S10-C11 -55°; hydrogen bond N4-H···O9 2.03 Å | 11.21 |

C=C[C@@H](N/C=C/[C@@H]1CO1)c1ccc(C#N)cc1

| conformer | shape | relative energy (kJ/mol) |
| --- | --- | --- |
| 1 | C1-C2-C3-N4 118°; C2-C3-N4-C5 -164°; C3-N4-C5-C6 -15°; C5-C6-C7-C8 -160°; C2-C3-C10-C11 82° | 0.00 |
| 2 | C1-C2-C3-N4 133°; C2-C3-N4-C5 -80°; C3-N4-C5-C6 15°; C5-C6-C7-C8 -156°; C2-C3-C10-C11 108° | 5.88 |
| 3 | C1-C2-C3-N4 13°; C2-C3-N4-C5 -173°; C3-N4-C5-C6 10°; C5-C6-C7-C8 74°; C2-C3-C10-C11 80° | 8.44 |
| 4 | C1-C2-C3-N4 123°; C2-C3-N4-C5 -64°; C3-N4-C5-C6 -145°; C5-C6-C7-C8 68°; C2-C3-C10-C11 97° | 9.96 |
| 5 | C1-C2-C3-N4 -10°; C2-C3-N4-C5 -76°; C3-N4-C5-C6 -149°; C5-C6-C7-C8 68°; C2-C3-C10-C11 125° | 12.26 |

C=C[C@@H](N/C=C/[C@H]1CO1)c1ccc(C#N)cc1

| conformer | shape | relative energy (kJ/mol) |
| --- | --- | --- |
| 1 | C1-C2-C3-N4 -15°; C2-C3-N4-C5 -166°; C3-N4-C5-C6 -15°; C5-C6-C7-C8 156°; C2-C3-C10-C11 89° | 0.00 |
| 2 | C1-C2-C3-N4 -6°; C2-C3-N4-C5 -83°; C3-N4-C5-C6 17°; C5-C6-C7-C8 -69°; C2-C3-C10-C11 132° | 3.12 |
| 3 | C1-C2-C3-N4 123°; C2-C3-N4-C5 -64°; C3-N4-C5-C6 -145°; C5-C6-C7-C8 157°; C2-C3-C10-C11 100° | 4.10 |
| 4 | C1-C2-C3-N4 134°; C2-C3-N4-C5 -78°; C3-N4-C5-C6 14°; C5-C6-C7-C8 160°; C2-C3-C10-C11 108° | 4.30 |
| 5 | C1-C2-C3-N4 -12°; C2-C3-N4-C5 -177°; C3-N4-C5-C6 145°; C5-C6-C7-C8 -65°; C2-C3-C10-C11 106° | 8.12 |

C=C[C@@H](N/C=C\[C@@H]1CO1)c1ccc(C#N)cc1

| conformer | shape | relative energy (kJ/mol) |
| --- | --- | --- |
| 1 | C1-C2-C3-N4 121°; C2-C3-N4-C5 -175°; C3-N4-C5-C6 152°; C5-C6-C7-C8 55°; C2-C3-C10-C11 94°; hydrogen bond N4-H···O9 2.05 Å | 0.00 |
| 2 | C1-C2-C3-N4 5°; C2-C3-N4-C5 -171°; C3-N4-C5-C6 -144°; C5-C6-C7-C8 77°; C2-C3-C10-C11 115°; hydrogen bond N4-H···O9 2.02 Å | 0.82 |
| 3 | C1-C2-C3-N4 -9°; C2-C3-N4-C5 -179°; C3-N4-C5-C6 150°; C5-C6-C7-C8 57°; C2-C3-C10-C11 108°; hydrogen bond N4-H···O9 2.03 Å | 1.23 |
| 4 | C1-C2-C3-N4 124°; C2-C3-N4-C5 -60°; C3-N4-C5-C6 -153°; C5-C6-C7-C8 84°; C2-C3-C10-C11 93°; hydrogen bond N4-H···O9 2.04 Å | 2.78 |
| 5 | C1-C2-C3-N4 -127°; C2-C3-N4-C5 48°; C3-N4-C5-C6 158°; C5-C6-C7-C8 53°; C2-C3-C10-C11 -102°; hydrogen bond N4-H···O9 2.04 Å | 3.26 |

C=C[C@@H](N/C=C\[C@H]1CO1)c1ccc(C#N)cc1

| conformer | shape | relative energy (kJ/mol) |
| --- | --- | --- |
| 1 | C1-C2-C3-N4 124°; C2-C3-N4-C5 -61°; C3-N4-C5-C6 -152°; C5-C6-C7-C8 -55°; C2-C3-C10-C11 94°; hydrogen bond N4-H···O9 2.03 Å | 0.00 |
| 2 | C1-C2-C3-N4 121°; C2-C3-N4-C5 -176°; C3-N4-C5-C6 155°; C5-C6-C7-C8 -84°; C2-C3-C10-C11 -83°; hydrogen bond N4-H···O9 2.05 Å | 1.23 |
| 3 | C1-C2-C3-N4 -1°; C2-C3-N4-C5 74°; C3-N4-C5-C6 -154°; C5-C6-C7-C8 -54°; C2-C3-C10-C11 -20°; hydrogen bond N4-H···O9 2.04 Å | 2.84 |
| 4 | C1-C2-C3-N4 -8°; C2-C3-N4-C5 -73°; C3-N4-C5-C6 154°; C5-C6-C7-C8 -96°; C2-C3-C10-C11 139°; hydrogen bond N4-H···O9 2.09 Å | 2.99 |
| 5 | C1-C2-C3-N4 118°; C2-C3-N4-C5 -59°; C3-N4-C5-C6 154°; C5-C6-C7-C8 -83°; C2-C3-C10-C11 -67°; hydrogen bond N4-H···O9 2.03 Å | 7.96 |

C=C[C@@H](N/C=C/[C@@H]1CO1)c1ccc(Cl)cc1

| conformer | shape | relative energy (kJ/mol) |
| --- | --- | --- |
| 1 | C1-C2-C3-N4 118°; C2-C3-N4-C5 -175°; C3-N4-C5-C6 146°; C5-C6-C7-C8 -156°; C2-C3-C10-C11 95° | 0.00 |
| 2 | C1-C2-C3-N4 -15°; C2-C3-N4-C5 -166°; C3-N4-C5-C6 -14°; C5-C6-C7-C8 69°; C2-C3-C10-C11 90° | 1.01 |
| 3 | C1-C2-C3-N4 118°; C2-C3-N4-C5 -164°; C3-N4-C5-C6 -15°; C5-C6-C7-C8 -37°; C2-C3-C10-C11 85° | 2.18 |
| 4 | C1-C2-C3-N4 122°; C2-C3-N4-C5 -64°; C3-N4-C5-C6 -146°; C5-C6-C7-C8 67°; C2-C3-C10-C11 101° | 4.75 |